Bond lengths and angles (calculated, isolated molecules, atoms numbered as in the SMILES, hydrogens last):

**C#C[C@@H]1C[C@@H](O)CC[C@H]1C=O**

bond: length (Å)
- C1#C2: 1.206
- C2-C3: 1.465
- C3-C4: 1.537
- C4-C5: 1.520
- C5-O6: 1.421
- C5-C7: 1.515
- C7-C8: 1.525
- C8-C9: 1.531
- C9-C10: 1.509
- C10=O11: 1.206
- C9-C3: 1.536

angle: value (degrees)
- C1-C2-C3: 179.0
- C2-C3-C4: 111.2
- C2-C3-C9: 110.1
- C4-C3-C9: 110.8
- C3-C4-C5: 112.0
- C4-C5-O6: 111.3
- C4-C5-C7: 110.5
- O6-C5-C7: 107.0
- C5-C7-C8: 110.5
- C7-C8-C9: 111.5
- C8-C9-C10: 110.3
- C8-C9-C3: 112.2
- C10-C9-C3: 111.9
- C9-C10-O11: 125.3

**C#C[C@@H]1C[C@@H](OC(=O)c2nnns2)C[C@H](C(=O)O)CO1**

bond: length (Å)
- C1#C2: 1.204
- C2-C3: 1.463
- C3-C4: 1.536
- C4-C5: 1.523
- C5-O6: 1.455
- O6-C7: 1.323
- C7=O8: 1.205
- C7-C9: 1.490
- C9:N10: 1.308
- N10:N11: 1.353
- N11:N12: 1.284
- N12:S13: 1.668
- C5-C14: 1.520
- C14-C15: 1.524
- C15-C16: 1.515
- C16=O17: 1.202
- C16-O18: 1.347
- C15-C19: 1.528
- C19-O20: 1.416
- O20-C3: 1.422
- S13:C9: 1.693

angle: value (degrees)
- C1-C2-C3: 178.2
- C2-C3-C4: 111.0
- C2-C3-O20: 106.2
- C4-C3-O20: 113.8
- C3-C4-C5: 112.9
- C4-C5-O6: 108.5
- C4-C5-C14: 113.3
- O6-C5-C14: 103.4
- C5-O6-C7: 116.1
- O6-C7-O8: 126.8
- O6-C7-C9: 111.9
- O8-C7-C9: 121.4
- C7-C9-N10: 126.0
- C7-C9-S13: 121.8

**C#C[C@@H]1C[C@H](OC(=O)c2nnns2)C[C@@H](C(=O)O)CO1**

bond: length (Å)
- C1#C2: 1.205
- C2-C3: 1.469
- C3-C4: 1.532
- C4-C5: 1.522
- C5-O6: 1.455
- O6-C7: 1.322
- C7=O8: 1.206
- C7-C9: 1.489
- C9:N10: 1.308
- N10:N11: 1.353
- N11:N12: 1.284
- N12:S13: 1.668
- C5-C14: 1.519
- C14-C15: 1.525
- C15-C16: 1.514
- C16=O17: 1.202
- C16-O18: 1.347
- C15-C19: 1.528
- C19-O20: 1.419
- O20-C3: 1.420
- S13:C9: 1.693

angle: value (degrees)
- C1-C2-C3: 178.2
- C2-C3-C4: 110.1
- C2-C3-O20: 111.3
- C4-C3-O20: 113.7
- C3-C4-C5: 112.1
- C4-C5-O6: 108.8
- C4-C5-C14: 113.3
- O6-C5-C14: 103.7
- C5-O6-C7: 115.7
- O6-C7-O8: 126.6
- O6-C7-C9: 112.0
- O8-C7-C9: 121.4
- C7-C9-N10: 125.8
- C7-C9-S13: 122.0

**C#C[C@@H]1C[C@@H](OC)[C@@](Br)(SC)S1**

bond: length (Å)
- C1#C2: 1.205
- C2-C3: 1.459
- C3-C4: 1.525
- C4-C5: 1.518
- C5-O6: 1.397
- O6-C7: 1.420
- C5-C8: 1.553
- C8-Br9: 1.987
- C8-S10: 1.798
- S10-C11: 1.796
- C8-S12: 1.819
- S12-C3: 1.840

angle: value (degrees)
- C1-C2-C3: 178.8
- C2-C3-C4: 112.6
- C2-C3-S12: 111.2
- C4-C3-S12: 104.7
- C3-C4-C5: 106.8
- C4-C5-O6: 107.9
- C4-C5-C8: 105.7
- O6-C5-C8: 114.3
- C5-O6-C7: 115.1
- C5-C8-Br9: 110.6
- C5-C8-S10: 108.2
- C5-C8-S12: 106.0
- Br9-C8-S10: 110.3
- Br9-C8-S12: 106.9

**C#C[C@@H]1C[C@@H](OC)[C@](Br)(SC)S1**

bond: length (Å)
- C1#C2: 1.206
- C2-C3: 1.459
- C3-C4: 1.527
- C4-C5: 1.516
- C5-O6: 1.392
- O6-C7: 1.418
- C5-C8: 1.553
- C8-Br9: 1.967
- C8-S10: 1.813
- S10-C11: 1.802
- C8-S12: 1.808
- S12-C3: 1.838

angle: value (degrees)
- C1-C2-C3: 178.8
- C2-C3-C4: 112.5
- C2-C3-S12: 110.9
- C4-C3-S12: 104.5
- C3-C4-C5: 106.7
- C4-C5-O6: 108.2
- C4-C5-C8: 106.0
- O6-C5-C8: 116.5
- C5-O6-C7: 115.6
- C5-C8-Br9: 109.2
- C5-C8-S10: 117.1
- C5-C8-S12: 105.8
- Br9-C8-S10: 102.8
- Br9-C8-S12: 111.1

**C#C[C@@H]1C[C@H](OC)[C@@](Br)(SC)S1**

bond: length (Å)
- C1#C2: 1.205
- C2-C3: 1.453
- C3-C4: 1.522
- C4-C5: 1.515
- C5-O6: 1.392
- O6-C7: 1.418
- C5-C8: 1.560
- C8-Br9: 1.980
- C8-S10: 1.801
- S10-C11: 1.796
- C8-S12: 1.815
- S12-C3: 1.841

angle: value (degrees)
- C1-C2-C3: 179.5
- C2-C3-C4: 114.1
- C2-C3-S12: 110.8
- C4-C3-S12: 105.1
- C3-C4-C5: 106.8
- C4-C5-O6: 107.7
- C4-C5-C8: 106.3
- O6-C5-C8: 116.5
- C5-O6-C7: 115.6
- C5-C8-Br9: 108.6
- C5-C8-S10: 110.6
- C5-C8-S12: 105.7
- Br9-C8-S10: 110.1
- Br9-C8-S12: 109.7